# Deprotonation enthalpies, computed (gas phase, 298.15 K, from a machine-learned potential, ±2 kJ/mol)

## O=S(=O)(CBr)NCC(F)(F)F

{"ion_formed": "O=S(=O)(CBr)[N-]CC(F)(F)F", "atom": "N", "deprotonation_enthalpy_kj_per_mol": 1381}
{"ion_formed": "O=S(=O)([CH-]Br)NCC(F)(F)F", "atom": "C", "deprotonation_enthalpy_kj_per_mol": 1462}

## CS(=O)(=O)CNc1cccc(C(N)=O)c1

{"ion_formed": "CS(=O)(=O)C[N-]c1cccc(C(N)=O)c1", "atom": "N", "deprotonation_enthalpy_kj_per_mol": 1426}
{"ion_formed": "CS(=O)(=O)CNc1cccc(C([NH-])=O)c1", "atom": "N", "deprotonation_enthalpy_kj_per_mol": 1452}
{"ion_formed": "[CH2-]S(=O)(=O)CNc1cccc(C(N)=O)c1", "atom": "C", "deprotonation_enthalpy_kj_per_mol": 1481}
{"ion_formed": "CS(=O)(=O)[CH-]Nc1cccc(C(N)=O)c1", "atom": "C", "deprotonation_enthalpy_kj_per_mol": 1484}